## Geometry (computed, gas phase, Å, at the energy minimum)

19
C4H9BBrNO3
H -1.065 1.278 -0.259
H -0.866 0.233 3.103
B 1.639 0.457 -0.583
H 1.960 2.221 0.150
H -0.652 -0.462 -2.019
H -1.156 -1.713 -0.891
Br 1.647 -2.318 -1.431
C -0.670 -0.741 -0.965
O 1.398 1.460 0.317
C -1.642 -0.137 1.268
H -2.501 0.308 -0.603
C -1.498 0.282 -0.181
O -2.383 -1.042 1.603
H 0.755 -1.215 0.584
H -0.135 1.148 1.823
H 2.711 -0.117 -2.082
O 2.571 0.666 -1.540
N -0.879 0.557 2.153
C 0.766 -0.863 -0.447
SMILES: NC(=O)CC[C@@H](Br)B(O)O

29
C14H13NO
C -0.194 1.367 2.238
H 0.946 -4.196 -1.152
H -0.302 -1.108 0.653
H -0.649 2.024 2.970
C -1.907 2.004 0.568
C -0.112 1.660 -1.527
C -1.859 2.260 -3.138
C 0.299 1.444 -0.220
C 0.541 -1.604 1.136
C -1.429 2.039 -1.787
H 2.209 -2.894 0.561
H -0.506 -3.128 -0.906
C 1.314 -2.440 0.159
C 1.381 -2.016 -1.279
H 0.104 -2.226 1.927
H 1.329 1.178 -0.024
H -3.344 2.520 -0.941
C 1.390 -0.574 1.850
H 0.584 1.545 -2.346
H -2.602 2.144 1.385
C -0.597 1.596 0.843
H 0.836 -1.128 -1.563
H 2.304 -2.177 -1.815
C 0.681 0.453 2.676
O 2.602 -0.616 1.850
C -2.329 2.216 -0.733
C 0.570 -3.222 -0.883
N -2.208 2.435 -4.228
H 0.949 0.444 3.726
SMILES: N#Cc1ccc(/C=C\C(=O)CC2CC2)cc1

34
C11H21NO
H 4.448 -0.713 0.949
H 3.733 -2.303 1.239
C -1.750 -1.238 -2.377
C -1.912 -0.220 -1.246
H 0.023 0.627 -1.654
C 3.598 -1.358 0.719
H -3.663 0.664 -2.145
H -1.190 -0.812 -3.211
H 1.499 1.612 2.841
C 2.038 0.608 0.407
H -2.151 1.444 -2.614
H -3.639 -1.247 -0.457
C -0.389 1.132 0.372
H 0.096 2.572 2.321
C -0.497 0.173 -0.803
H -2.828 1.731 -1.003
H -2.852 -0.173 0.708
H 1.728 3.009 1.773
H 1.685 -2.168 2.480
H 0.054 -0.738 -0.555
H 1.975 0.425 -0.666
O -1.354 1.709 0.851
H 3.624 -1.548 -0.356
H -2.727 -1.547 -2.751
C 1.465 -1.226 1.997
H -1.223 -2.129 -2.032
N 0.873 1.328 0.863
H 2.905 1.262 0.544
H 0.540 -0.731 2.258
C -2.676 -0.879 -0.099
C 2.310 -0.700 1.111
C -2.685 0.984 -1.779
H -2.118 -1.731 0.296
C 1.062 2.181 2.020
SMILES: C=C(C)CN(C)C(=O)CC(C)(C)C

28
C8H15N3OSi
H 2.086 -2.757 -1.997
C -1.925 1.964 -0.691
H 1.529 -2.699 0.961
H -3.277 0.920 2.700
C -0.450 1.386 1.257
H -0.957 0.779 3.253
C 2.655 0.087 -0.470
H 0.554 0.989 1.397
H 3.511 -0.573 -0.317
Si 1.099 -0.926 -0.687
H 2.849 0.683 -1.362
C -0.896 1.199 -0.163
H 0.348 -2.627 -2.306
C -1.387 0.716 2.250
H 2.605 0.766 0.381
H 1.452 -1.489 -3.060
C 0.759 -1.933 0.854
C -0.352 0.255 -1.033
O -2.626 1.406 2.191
N -1.832 0.897 -2.717
H -0.417 2.451 1.494
H -1.515 -0.338 1.992
H -0.203 -2.442 0.784
C 1.264 -2.056 -2.150
N -0.841 0.138 -2.290
H 0.762 -1.336 1.766
H -2.417 2.729 -0.104
N -2.380 1.813 -1.934
SMILES: C[Si](C)(C)c1nnncc1CCO

38
C13H18N4O2S
N -3.432 3.022 -0.465
C -2.465 -0.245 -0.321
N -1.102 1.811 0.691
H 1.886 1.880 0.988
C 2.412 -0.523 -0.467
H 3.016 1.545 -0.925
H 1.066 0.106 -2.038
H -2.493 4.735 0.250
H -3.825 0.303 -2.040
C -2.412 3.661 0.171
C -0.015 -1.913 0.567
N -1.317 3.149 0.729
H 2.693 -0.083 2.796
H 1.725 -3.163 0.527
H 0.593 0.610 -0.421
O -1.394 -0.228 -2.697
H -0.691 -2.766 0.629
H 2.949 -1.157 -1.177
O -2.191 -2.378 -1.738
S -1.526 -1.116 -1.576
C -2.041 1.160 0.056
H -2.656 -0.931 0.499
C -3.177 1.740 -0.500
C 1.012 -0.216 -0.999
N 2.651 1.237 1.133
H 1.301 -2.591 2.128
C 2.154 0.052 1.858
H 3.375 -1.556 1.131
H -0.425 -1.112 1.188
C 3.160 0.777 -0.166
H 0.440 -2.241 -1.514
C 0.090 -1.422 -0.875
C 2.379 -1.157 0.928
H -4.684 0.123 -0.481
H 4.231 0.577 -0.090
H 1.097 0.181 2.101
C -3.756 0.420 -0.961
C 1.371 -2.290 1.081
SMILES: O=S(=O)([C@@H]1CC[C@@H]2CNC[C@@H]2C1)[C@@H]1Cc2ncnnc21

38
C13H18N4O2S
H 1.988 -0.072 0.680
H -2.275 -2.838 2.729
H -0.002 -0.796 -2.755
H 2.395 -0.080 -3.000
O 0.670 -2.073 0.297
H -2.220 -3.392 1.028
C -3.638 -1.742 1.372
N 3.966 1.747 0.558
H 0.206 0.944 -2.712
C -1.584 -1.243 1.292
S -0.571 -1.513 -0.159
H -6.525 -0.566 0.848
C -0.346 0.130 -0.834
C 1.785 0.917 0.260
H -1.376 0.431 -1.040
N -4.942 -1.822 1.345
H 2.197 1.951 -1.556
C 2.584 1.948 1.040
H 2.209 2.954 0.816
N -3.453 0.525 0.616
H -0.208 1.076 1.124
C 1.934 -0.125 -2.011
C -5.449 -0.632 0.919
H 4.270 -0.028 -0.554
C 3.918 0.995 -0.716
C 0.288 1.122 0.152
N -4.808 0.481 0.569
O -1.377 -2.253 -1.091
H -0.970 -0.812 2.078
C 2.449 0.979 -1.110
C -2.926 -0.599 1.025
C -2.394 -2.546 1.689
H 2.180 -1.095 -1.576
H 4.431 2.632 0.431
H 4.562 1.454 -1.466
H 2.527 1.799 2.118
C 0.417 0.020 -2.166
H 0.087 2.123 -0.242
SMILES: O=S(=O)([C@@H]1CC[C@@H]2CNC[C@H]2C1)[C@@H]1Cc2ncnnc21